Computed acidities (isolated molecules, 298.15 K, ±0.6 kcal/mol):

CNC(=O)c1cccc(C(=O)O)c1

{"ion_formed": "CNC(=O)c1cccc(C(=O)[O-])c1", "atom": "O", "deprotonation_enthalpy_kcal_per_mol": 334.3}
{"ion_formed": "C[N-]C(=O)c1cccc(C(=O)O)c1", "atom": "N", "deprotonation_enthalpy_kcal_per_mol": 349.2}

O=C(O)c1coc(Cc2ccccc2)n1

{"ion_formed": "O=C([O-])c1coc(Cc2ccccc2)n1", "atom": "O", "deprotonation_enthalpy_kcal_per_mol": 340.4}

O=C1CC(=O)N(c2ccco2)C(=O)N1

{"ion_formed": "O=c1[cH-]c(=O)n(-c2ccco2)c(=O)[nH]1", "atom": "C", "deprotonation_enthalpy_kcal_per_mol": 323.1}
{"ion_formed": "O=C1CC(=O)N(c2ccco2)C(=O)[N-]1", "atom": "N", "deprotonation_enthalpy_kcal_per_mol": 331.7}

CC(C)C(O)C=CC=O

{"ion_formed": "CC(C)C([O-])C=CC=O", "atom": "O", "deprotonation_enthalpy_kcal_per_mol": 358.7}